## Computed geometry of C=CCCC(=O)NCN, C6H12N2O (gas phase, Å, at the energy minimum)

21
C=CCCC(=O)NCN C6H12N2O
C -0.25 -1.55 3.70
H -0.73 -1.26 0.23
C 0.04 0.56 -0.66
H 0.76 -1.93 3.57
O 0.29 1.75 -0.57
H 0.12 -1.12 -1.81
H 1.40 -0.30 -3.54
N 0.23 1.41 -3.65
C 1.04 0.49 -2.89
C 0.02 0.04 1.79
H -0.84 -1.98 4.50
C -0.73 -0.59 2.92
H 0.11 1.11 1.94
H -1.74 -0.24 3.08
N 0.38 -0.16 -1.76
H -1.69 0.19 0.50
H -0.08 2.16 -3.05
C -0.67 -0.19 0.45
H 1.89 1.04 -2.50
H 1.04 -0.37 1.76
H -0.59 0.95 -4.02

Rotational constants (GHz): 5.716, 0.592, 0.568